Reaction thermochemistry (calculated, isolated molecules, 298.15 K, from a machine-learned potential, ±0.03 eV)

reaction: type; reaction enthalpy (eV)
CC(C)(C)CNC(=O)C(N)C(=O)O + chlorine, ClCl ⇌ CC(C)(C)CNC(=O)C(N)(Cl)C(=O)O + hydrogen chloride, Cl: chlorination of a saturated carbon; -1.154
CC(C)(C)CNC(=O)C(N)C(=O)O + chlorine, ClCl ⇌ CC(C)(CCl)CNC(=O)C(N)C(=O)O + hydrogen chloride, Cl: chlorination of a saturated carbon; -1.247
CC(C)(C)CNC(=O)C(N)C(C)(C)C + water, O ⇌ CC(C)(C)C(N)C(=O)O + CC(C)(C)CN: hydrolysis of the C(=O)-N bond; 0.398
CC(C)(C)CNC(=O)C(N)C(C)(C)C + chlorine, ClCl ⇌ CC(C)(CCl)CNC(=O)C(N)C(C)(C)C + hydrogen chloride, Cl: chlorination of a saturated carbon; -1.246
CC(C)(C)CNC(=O)C(N)C=O + water, O ⇌ CC(C)(C)CN + NC(C=O)C(=O)O: hydrolysis of the C(=O)-N bond; 0.470
CC(C)(C)CNC(=O)C(N)C=O + water, O ⇌ CC(C)(C)CNC(=O)C(N)C(O)O: hydration of the carbonyl group; -0.467
CC(C)(C)CNC(=O)C(N)O + chlorine, ClCl ⇌ CC(C)(C)CNC(=O)C(N)(O)Cl + hydrogen chloride, Cl: chlorination of a saturated carbon; -1.426
CC(C)(C)CNC(=O)C(N)O + water, O ⇌ CC(C)(C)CN + NC(O)C(=O)O: hydrolysis of the C(=O)-N bond; 0.516